## Enthalpies of isomers of C4H7FO2 (computed, gas phase, 298.15 K, from a machine-learned potential, ±1.4 kJ/mol)

isomer: relative enthalpy (kJ/mol)
CC(=O)O[C@@H](C)F: 0.0
O=C(O)CCCF: 0.3
COC(=O)CCF: 49.4
COCCC(=O)F: 71.4
CO[C@@H](F)CC=O: 114.7
O=C[C@@H](CO)CF: 114.9
FCC1COOC1: 350.6
OOC/C=C/CF: 399.4